**Calculated geometry (isolated molecules, Å, at the energy minimum)**

32
C14H17N
C -0.1933 1.9337 1.7903
H -0.0164 3.9199 -0.1489
H 2.3208 -0.7045 -1.6038
H 1.5334 0.0545 -2.9931
H -0.3824 1.2227 3.8425
H -0.3191 3.7541 2.9055
C 0.1638 -0.9191 -1.6280
H -0.9496 0.0229 -3.2286
H -0.1653 -3.6607 2.1830
C -0.1435 -2.6434 1.8182
C -0.2164 3.3765 1.8963
C -0.1215 4.2414 0.8789
H -1.9643 -0.7464 -2.0017
C 0.2503 -2.2334 -2.4022
H -0.1461 5.3059 1.0533
C -1.0595 -0.1593 -2.1585
N -0.0698 1.2729 0.5865
C -0.2797 1.0014 2.7938
H 0.0545 -3.2858 -0.2080
H -1.2092 0.8015 -1.6687
H 1.4871 0.8269 -1.4093
C -0.0153 -2.4215 0.4347
H -0.3381 -1.7609 3.7659
H 0.3538 -2.0147 -3.4653
C -0.2065 -0.2892 2.1868
H -0.6479 -2.8363 -2.2692
H 0.0078 1.7299 -0.3000
C 0.0244 -1.1518 -0.1278
C 1.4488 -0.1331 -1.9216
C -0.0749 -0.0894 0.7920
C -0.2398 -1.5910 2.7028
H 1.1137 -2.8236 -2.0957
SMILES: C=Cc1cc2cccc(C(C)(C)C)c2[nH]1

29
C13H15N
C -1.1200 -0.0709 1.9876
C 0.8160 0.5906 -1.9877
C 0.2881 -1.6255 1.1454
H 1.1863 -3.5522 1.5439
C 1.8020 -2.7265 -0.3398
H 1.4711 0.3166 -2.8179
H -0.7291 -1.8816 3.1363
C 1.1059 -2.7256 0.8518
H 2.4385 -3.5627 -0.5924
H -0.6126 1.5325 -3.3158
C 0.9020 -0.5406 -0.9911
H 2.3647 1.8003 -1.0665
C 1.6967 -1.6505 -1.2392
H -1.3169 1.0201 -1.7861
H -0.9359 -0.1792 -3.0110
H 1.3134 2.6897 -2.1757
H 2.2567 -1.6854 -2.1651
H -2.3040 2.4115 1.5859
H -3.2412 2.3830 3.1683
C 1.3391 1.9088 -1.4154
H 0.7426 2.2522 -0.5693
C -2.0447 0.6880 2.8017
C -2.5544 1.8883 2.4993
N -0.6617 0.3716 0.7643
C -0.5944 0.7499 -2.5571
C 0.1996 -0.5564 0.2242
H -2.3266 0.2105 3.7313
H -0.9265 1.2378 0.3392
C -0.5547 -1.2946 2.2505
SMILES: C=Cc1cc2cccc(C(C)C)c2[nH]1

24
C11H10N2O
H 1.9754 1.7933 -3.6030
H 2.9387 -2.9353 3.0135
C 0.3016 -1.1551 1.6837
H -3.4449 1.8792 -1.1887
C -0.2275 0.0985 -0.0923
C -1.0085 -0.7752 1.8611
H -1.6264 -1.0437 2.7008
C -1.3738 0.0264 0.7363
C 1.1218 -1.9804 2.5461
O 2.0111 0.1660 -1.7832
C 2.3982 -2.3111 2.3188
C -1.3995 1.4431 -1.6643
N 0.7659 -0.6176 0.5027
H -1.4631 1.9780 -2.6021
H 2.9347 -1.9727 1.4428
C -0.2124 0.8146 -1.2964
H 0.6261 -2.3422 3.4375
C -2.5452 1.3790 -0.8611
C -2.5417 0.6828 0.3378
N 1.0806 1.6851 -3.1608
H -3.4322 0.6434 0.9500
C 1.0441 0.8582 -2.0814
H 0.4136 2.4250 -3.2616
H 1.6635 -0.7391 0.0638
SMILES: C=Cc1cc2cccc(C(N)=O)c2[nH]1

25
C11H12N2
C 2.8088 0.4929 -1.6486
H -3.0904 1.1973 1.1310
C -1.5026 -0.1339 0.6711
H 3.6914 -0.1171 -1.7929
H 0.3176 -3.6052 1.0383
C -0.2347 -0.3623 0.1245
C 1.7375 -0.1503 -0.9178
C 2.7825 1.7407 -2.1325
N -1.3215 2.3129 0.6182
H -0.9797 2.3482 1.5708
H -1.9078 -3.2250 2.0433
N 0.5597 0.4901 -0.5978
C -0.1755 -2.6485 0.9341
C -1.4207 -2.4320 1.4936
H -1.8273 3.1738 0.4571
C 1.6908 -1.4377 -0.4339
C -2.2261 1.1655 0.4609
H -2.6099 1.2013 -0.5616
H -3.0464 -1.0562 1.8146
C -2.0706 -1.1906 1.3652
C 0.4403 -1.5971 0.2398
H 2.4661 -2.1750 -0.5566
H 3.6308 2.1480 -2.6607
H 0.3686 1.4778 -0.6401
H 1.9191 2.3823 -2.0200
SMILES: C=Cc1cc2cccc(CN)c2[nH]1

27
C12H12N2O
C 1.0294 2.0974 1.0254
C 2.2892 -1.9285 -1.5161
N 1.7614 1.0056 0.6793
C 2.4902 -0.7755 -0.7450
H 2.7966 2.8390 2.0777
C -3.4640 -0.7646 -0.1490
H -4.1348 -1.4644 -0.6304
H 0.8643 -3.3223 -2.3141
O -0.1335 2.2850 0.6985
C 0.1439 -0.5871 -0.3773
H -2.0022 -2.7797 -1.6572
C -3.9629 0.2102 0.6199
H 1.2294 3.2077 2.8198
H 3.1467 -2.4255 -1.9457
C -1.4763 -1.9789 -1.1659
C 1.0189 -2.4288 -1.7261
H -5.0279 0.3106 0.7632
H 1.7272 4.0667 1.3703
C 1.7615 3.1052 1.8769
C -2.0573 -0.9833 -0.4169
H -1.1851 0.7754 0.4437
H 2.7215 1.0189 0.9750
H 3.4972 -0.4059 -0.5962
C -0.0669 -1.7510 -1.1593
H -3.3282 0.9276 1.1223
C 1.4345 -0.0913 -0.1567
N -1.0726 -0.1626 0.0839
SMILES: C=Cc1cc2cccc(NC(C)=O)c2[nH]1

23
C11H9NO2
C 1.0124 -0.9898 0.8825
C -0.2994 1.8501 -0.9706
C 2.3111 -0.5921 1.1719
H -0.7086 -3.9869 1.2101
H -3.8935 2.3659 -2.2710
H 3.8743 0.8693 0.9691
C -2.7652 1.1924 -1.3743
C 0.2407 -0.0706 0.1460
H -0.2700 2.8170 -1.4407
H 2.5053 2.4467 -0.3599
N -1.0692 -0.1305 -0.2395
O -3.6327 0.3652 -1.2162
O -2.9657 2.3620 -2.0055
C -0.4451 -3.0273 0.7916
C 0.5273 -2.2919 1.3436
C -1.3968 1.0306 -0.8981
H -1.7454 -0.8304 0.0074
C 2.0919 1.5085 -0.0173
H -0.9634 -2.7292 -0.1086
C 0.7600 1.1681 -0.3026
C 2.8505 0.6267 0.7234
H 1.0483 -2.6941 2.2054
H 2.9333 -1.2598 1.7534
SMILES: C=Cc1cccc2cc(C(=O)O)[nH]c12